Calculated conformers (isolated molecules, atoms numbered as in the SMILES, hydrogens last, machine-learned potential, ±0.1 kcal/mol)

CN[C@H]1[C@H]2[C@@H](CC[C@H]2C(C)(C)C)S[C@H]1S(=O)(=O)c1cnncn1:

conformer: shape | relative energy (kcal/mol)
1: C1-N2-C3-C4 152°; C7-C8-C9-C10 63°; S13-C14-S15-O16 75°; C14-S15-C18-C19 -130° | 0.00
2: C1-N2-C3-C4 169°; C7-C8-C9-C10 63°; S13-C14-S15-O16 -156°; C14-S15-C18-C19 129° | 0.05
3: C1-N2-C3-C4 165°; C7-C8-C9-C10 -58°; S13-C14-S15-O16 -49°; C14-S15-C18-C19 -97° | 1.54
4: C1-N2-C3-C4 161°; C7-C8-C9-C10 -174°; S13-C14-S15-O16 -48°; C14-S15-C18-C19 -130° | 2.53

CN[C@H]1[C@H]2C[C@](C=O)(C(N)=O)CCC[C@@H]2CN[C@@H]1S(N)(=O)=O:

1: C1-N2-C3-C4 161°; C5-C6-C7-O8 119°; C5-C6-C9-N10 -146°; C6-C9-N10-H32 13°; N17-C18-S19-N20 -173°; N2 on C3 axial; C5 on C4 equatorial; C14 on C15 equatorial; S19 on C18 axial; hydrogen bond N20-H···O11 2.11 Å | 0.00
2: C1-N2-C3-C4 158°; C5-C6-C7-O8 -60°; C5-C6-C9-N10 53°; C6-C9-N10-H32 168°; N17-C18-S19-N20 168°; N2 on C3 axial; C5 on C4 equatorial; C14 on C15 equatorial; S19 on C18 axial; hydrogen bond N10-H···O8 2.15 Å | 3.06
3: C1-N2-C3-C4 163°; C5-C6-C7-O8 120°; C5-C6-C9-N10 60°; C6-C9-N10-H32 -165°; N17-C18-S19-N20 -49°; N2 on C3 axial; C5 on C4 equatorial; C14 on C15 equatorial; S19 on C18 axial; hydrogen bond N20-H···O11 2.09 Å | 3.19
4: C1-N2-C3-C4 164°; C5-C6-C7-O8 176°; C5-C6-C9-N10 168°; C6-C9-N10-H32 -179°; N17-C18-S19-N20 -65°; hydrogen bond N10-H···O8 2.11 Å; hydrogen bond N20-H···O11 2.10 Å | 6.57
5: C1-N2-C3-C4 -48°; C5-C6-C7-O8 -62°; C5-C6-C9-N10 66°; C6-C9-N10-H32 179°; N17-C18-S19-N20 -62°; N2 on C3 axial; C5 on C4 equatorial; C14 on C15 equatorial; S19 on C18 axial; hydrogen bond N10-H···O8 2.05 Å; hydrogen bond N20-H···O11 2.16 Å | 6.74

CN[C@H]1[C@H]2C[C@@](C=O)(C(N)=O)CCC[C@H]2CN[C@H]1S(N)(=O)=O:

1: C1-N2-C3-C4 145°; C5-C6-C7-O8 -4°; C5-C6-C9-N10 -6°; C6-C9-N10-H32 4°; N17-C18-S19-N20 -179°; N2 on C3 equatorial; C5 on C4 axial; C14 on C15 equatorial; S19 on C18 axial; hydrogen bond N2-H···O8 2.21 Å; hydrogen bond N20-H···N2 1.99 Å | 0.00
2: C1-N2-C3-C4 62°; C5-C6-C7-O8 -87°; C5-C6-C9-N10 5°; C6-C9-N10-H32 -3°; N17-C18-S19-N20 -174°; N2 on C3 equatorial; C5 on C4 axial; C14 on C15 equatorial; S19 on C18 axial; hydrogen bond N20-H···N2 2.25 Å | 1.04
3: C1-N2-C3-C4 114°; C5-C6-C7-O8 -161°; C5-C6-C9-N10 -162°; C6-C9-N10-H32 -172°; N17-C18-S19-N20 -63°; N2 on C3 axial; C5 on C4 equatorial; C14 on C15 axial; S19 on C18 equatorial; hydrogen bond N2-H···O22 2.18 Å; hydrogen bond N10-H···O8 2.23 Å | 1.04
4: C1-N2-C3-C4 160°; C5-C6-C7-O8 -101°; C5-C6-C9-N10 11°; C6-C9-N10-H32 -177°; N17-C18-S19-N20 -66°; N2 on C3 equatorial; C5 on C4 axial; C14 on C15 equatorial; S19 on C18 axial; hydrogen bond N2-H···O22 2.25 Å | 1.44
5: C1-N2-C3-C4 113°; C5-C6-C7-O8 -162°; C5-C6-C9-N10 -163°; C6-C9-N10-H32 -174°; N17-C18-S19-N20 45°; N2 on C3 axial; C5 on C4 equatorial; C14 on C15 axial; S19 on C18 equatorial; hydrogen bond N10-H···O8 2.21 Å | 4.06

CN[C@H]1[C@H]2C[C@@](C=O)(C(N)=O)CCC[C@H]2CN[C@@H]1S(N)(=O)=O:

1: C1-N2-C3-C4 92°; C5-C6-C7-O8 -154°; C5-C6-C9-N10 -161°; C6-C9-N10-H32 -175°; N17-C18-S19-N20 42°; N2 on C3 equatorial; C5 on C4 axial; C14 on C15 equatorial; S19 on C18 equatorial; hydrogen bond N2-H···O22 2.19 Å | 0.00
2: C1-N2-C3-C4 81°; C5-C6-C7-O8 109°; C5-C6-C9-N10 -81°; C6-C9-N10-H32 -176°; N17-C18-S19-N20 57°; N2 on C3 equatorial; C5 on C4 axial; C14 on C15 equatorial; S19 on C18 equatorial; hydrogen bond N2-H···O21 2.09 Å; hydrogen bond N10-H···O8 1.96 Å | 0.56
3: C1-N2-C3-C4 61°; C5-C6-C7-O8 -145°; C5-C6-C9-N10 -165°; C6-C9-N10-H32 -173°; N17-C18-S19-N20 -102°; hydrogen bond N17-H···O22 2.30 Å | 2.24
4: C1-N2-C3-C4 106°; C5-C6-C7-O8 -5°; C5-C6-C9-N10 -50°; C6-C9-N10-H32 8°; N17-C18-S19-N20 171°; N2 on C3 equatorial; C5 on C4 axial; C14 on C15 equatorial; S19 on C18 equatorial; hydrogen bond N20-H···N2 2.01 Å | 2.64
5: C1-N2-C3-C4 64°; C5-C6-C7-O8 44°; C5-C6-C9-N10 -54°; C6-C9-N10-H32 -173°; N17-C18-S19-N20 -45°; N2 on C3 equatorial; C5 on C4 axial; C14 on C15 equatorial; S19 on C18 equatorial; hydrogen bond N2-H···O21 1.99 Å; hydrogen bond N10-H···O8 2.27 Å | 3.10

CN[C@H]1[C@H]2CC[C@H]2[C@@H](C)[C@@H]1C(F)F:

1: C1-N2-C3-C4 66°; C8-C10-C11-F12 -180° | 0.00
2: C1-N2-C3-C4 61°; C8-C10-C11-F12 -52° | 1.31
3: C1-N2-C3-C4 122°; C8-C10-C11-F12 -52° | 2.15
4: C1-N2-C3-C4 55°; C8-C10-C11-F12 -70° | 2.89
5: C1-N2-C3-C4 -65°; C8-C10-C11-F12 64° | 4.34

CN[C@H]1[C@H]2CC[C@@H]2[C@H](C)[C@@H]1C(F)F:

1: C1-N2-C3-C4 80°; C8-C10-C11-F12 -72° | 0.00
2: C1-N2-C3-C4 173°; C8-C10-C11-F12 54° | 1.04
3: C1-N2-C3-C4 74°; C8-C10-C11-F12 60° | 1.34
4: C1-N2-C3-C4 -179°; C8-C10-C11-F12 -66° | 2.24
5: C1-N2-C3-C4 -59°; C8-C10-C11-F12 59° | 3.59